Calculated positions (Å), relaxed molecules. Atoms in no particular order

H1: at (4.09, 0.73, 0.32)
H2: at (3.75, 0.27, -2.60)
H3: at (2.11, -0.09, -3.12)
H4: at (2.89, 2.21, -1.25)
C5: at (-3.37, 0.45, 1.48)
C6: at (1.88, -1.48, 1.64)
H7: at (0.08, -0.12, -0.89)
C8: at (-1.72, -1.50, 0.96)
C9: at (-2.13, -0.09, 0.72)
C10: at (2.77, 0.71, -2.80)
C11: at (2.09, 0.42, -0.40)
C12: at (-3.75, 1.24, 0.21)
C13: at (-0.47, -1.98, 1.03)
H14: at (2.87, 1.42, -3.62)
C15: at (0.91, -0.29, -0.21)
H16: at (-2.29, 0.65, -1.43)
H17: at (-3.19, 1.00, 2.40)
C18: at (3.17, 0.18, 0.46)
H19: at (1.25, 1.83, -1.76)
H20: at (-1.29, 0.59, 0.85)
C21: at (-2.88, 0.26, -0.60)
H22: at (-4.08, -0.36, 1.67)
H23: at (-0.35, -3.03, 1.29)
C24: at (0.78, -1.23, 0.81)
C25: at (2.23, 1.39, -1.54)
H26: at (-3.46, -0.60, -0.95)
H27: at (3.90, -0.96, 2.12)
H28: at (1.80, -2.22, 2.43)
C29: at (3.06, -0.77, 1.47)
H30: at (-3.32, 2.24, 0.22)
H31: at (-2.53, -2.19, 1.14)
H32: at (-4.81, 1.31, -0.05)

Bonds of each atom but hydrogen, with their lengths:
C5: C9 1.55, C12 1.54, H17 1.09, H22 1.09
C6: C24 1.40, H28 1.09, C29 1.39
C8: C9 1.49, C13 1.34, H31 1.08
C9: C5 1.55, C8 1.49, H20 1.09, C21 1.56
C10: H2 1.09, H3 1.09, H14 1.09, C25 1.53
C11: C15 1.39, C18 1.40, C25 1.50
C12: C5 1.54, C21 1.54, H30 1.09, H32 1.09
C13: C8 1.34, H23 1.09, C24 1.47
C15: H7 1.09, C11 1.39, C24 1.39
C18: H1 1.08, C11 1.40, C29 1.39
C21: C9 1.56, C12 1.54, H16 1.09, H26 1.09
C24: C6 1.40, C13 1.47, C15 1.39
C25: H4 1.09, C10 1.53, C11 1.50, H19 1.10
C29: C6 1.39, C18 1.39, H27 1.08

Double bond: C8=C13
Aromatic bonds: C6:C24, C6:C29, C11:C15, C11:C18, C15:C24, C18:C29

SMILES: CCc1cccc(/C=C\C2CCC2)c1

Atoms in the order of the SMILES: C10, C25, C11, C18, C29, C6, C24, C13, C8, C9, C5, C12, C21, C15


H1: at (-0.62, -0.68, -2.71)
O2: at (0.43, 4.12, 2.09)
H3: at (0.50, -3.16, -3.11)
H4: at (1.45, -3.86, -0.65)
H5: at (-1.54, 2.98, 0.95)
C6: at (-0.98, 2.25, 1.54)
H7: at (-1.59, 1.98, 2.40)
C8: at (0.93, -2.99, -0.99)
H9: at (1.06, 2.24, 2.44)
C10: at (0.28, 2.92, 2.07)
C11: at (0.45, -2.60, -2.19)
C12: at (-0.66, 1.07, 0.75)
O13: at (0.69, -2.04, -0.04)
C14: at (-0.13, -1.31, -1.99)
C15: at (0.04, -1.02, -0.67)
C16: at (-0.33, 0.10, 0.11)

Bonds of each atom but hydrogen, with their lengths:
O2: C10 1.21
C6: H5 1.09, H7 1.09, C10 1.52, C12 1.46
C8: H4 1.07, C11 1.35, O13 1.36
C10: O2 1.21, C6 1.52, H9 1.10
C11: H3 1.08, C8 1.35, C14 1.43
C12: C6 1.46, C16 1.21
O13: C8 1.36, C15 1.36
C14: H1 1.07, C11 1.43, C15 1.36
C15: O13 1.36, C14 1.36, C16 1.41
C16: C12 1.21, C15 1.41

Double bond: O2=C10
Triple bond: C12#C16
Aromatic bonds: C8:C11, C8:O13, C11:C14, O13:C15, C14:C15

SMILES: O=CCC#Cc1ccco1

Atoms in the order of the SMILES: O2, C10, C6, C12, C16, C15, C14, C11, C8, O13